Distorted molecules: computed positions (Å), displacements from the relaxed shape (Å), forces (eV/Å, ±0.009) and work on the way back, half of force times distance (eV); atoms in the order of the SMILES, hydrogens last

# O=C(O)CCOCCl

atom x y z dx dy dz Fx Fy Fz work
O1 -0.960 1.692 -1.288 -0.116 0.194 0.080 4.263 -7.258 -3.167 1.078
C2 -0.265 0.525 -1.772 0.000 0.000 0.000 -3.685 5.700 1.907 0.000
O3 -0.507 -0.023 -2.978 0.000 0.000 0.000 -0.074 0.919 1.208 0.000
C4 0.828 -0.207 -1.038 0.000 0.000 0.000 -0.331 0.499 0.129 0.000
C5 0.739 0.012 0.449 0.000 0.000 0.000 -0.012 0.023 0.134 0.000
O6 -0.432 -0.657 0.897 0.000 0.000 0.000 0.025 -0.036 -0.014 0.000
C7 -0.822 -0.307 2.162 0.000 0.000 0.000 0.003 0.027 -0.010 0.000
Cl8 0.285 -0.963 3.437 0.000 0.000 0.000 0.006 0.003 -0.003 0.000
H9 -1.195 0.516 -3.388 0.000 0.000 0.000 -0.098 0.096 -0.050 0.000
H10 0.778 -1.267 -1.278 0.000 0.000 0.000 -0.089 0.019 -0.052 0.000
H11 1.780 0.169 -1.416 0.000 0.000 0.000 -0.004 0.035 -0.016 0.000
H12 0.660 1.078 0.675 0.000 0.000 0.000 -0.001 -0.004 -0.036 0.000
H13 1.613 -0.399 0.956 0.000 0.000 0.000 0.001 -0.010 -0.017 0.000
H14 -1.793 -0.746 2.351 0.000 0.000 0.000 0.006 -0.002 0.001 0.000
H15 -0.825 0.772 2.314 0.000 0.000 0.000 -0.010 -0.011 -0.013 0.000

Sum of the work: 1.078 eV. Energy above the relaxed shape: 1.413 eV

# O=C(CC(F)(F)F)[C@H]1CO1

atom x y z dx dy dz Fx Fy Fz work
O1 -0.446 -0.562 2.068 -0.003 -0.004 -0.019 -0.196 -1.258 2.945 0.025
C2 -0.456 -0.012 1.035 -0.022 0.015 0.033 0.618 0.437 -3.661 0.064
C3 -0.792 -0.776 -0.275 0.034 0.003 -0.013 -2.294 -0.170 0.290 0.041
C4 0.182 -1.870 -0.613 0.020 -0.008 0.001 -0.404 1.052 0.119 0.008
F5 0.234 -2.777 0.331 -0.017 0.030 0.017 0.248 -0.695 0.464 0.009
F6 1.416 -1.362 -0.771 0.021 -0.006 0.020 0.168 -0.222 -0.212 0.000
F7 -0.185 -2.466 -1.744 0.001 -0.012 0.019 0.223 -0.172 -0.321 0.002
C8 -0.023 1.400 0.884 0.031 -0.012 0.012 -0.729 0.350 0.118 0.013
C9 0.826 1.824 -0.231 -0.001 -0.034 -0.017 0.568 2.524 1.508 0.056
O10 -0.561 2.102 -0.251 0.010 -0.011 0.008 -0.059 0.014 0.098 0.000
H11 -1.801 -1.300 -0.078 -0.013 -0.045 0.010 1.525 0.784 -0.327 0.029
H12 -0.945 -0.110 -1.143 -0.036 -0.003 -0.030 0.281 -0.320 0.497 0.012
H13 -0.071 1.952 1.814 -0.009 -0.005 0.007 0.311 0.094 -0.040 0.002
H14 1.141 1.135 -0.947 -0.049 -0.004 -0.010 0.631 -0.965 -0.954 0.009
H15 1.485 2.734 -0.018 0.037 0.008 0.023 -0.888 -1.451 -0.524 0.028

Sum of the work: 0.297 eV. Energy above the relaxed shape: 0.300 eV